**Tautomers (calculated, gas phase, 298.15 K, machine-learned potential, ±0.5 kcal/mol)**

| tautomer A | tautomer B | ΔH (A to B) (kcal/mol) | ΔG (A to B) (kcal/mol) | B at equilibrium (%) |
| --- | --- | --- | --- | --- |
| CC(C)(C)COC(=O)C(O)S | CC(C)(C)COC(O)=C(O)S | 25.6 | 25.4 | <1 |
| CC(C)(C)COC(=O)C(O)S | CC(C)(C)COC(O)C(=O)S | 8.6 | 8.9 | <1 |
| CC(C)(C)COC(=O)C(O)S | CC(C)(C)COC(O)C(O)=S | 12.9 | 13.1 | <1 |
| CC(C)(C)COC(=O)C(O)[N+](=O)[O-] | CC(C)(C)COC(O)C(=O)[N+](=O)[O-] | 19.5 | 19.2 | <1 |
| CC(C)(C)COC(=O)C(O)[N+](=O)[O-] | CC(C)(C)COC(O)=C(O)[N+](=O)[O-] | 14.9 | 15.7 | <1 |
| CC(C)(C)COC(=O)C(O)[N+](=O)[O-] | CC(C)(C)COC(=O)C(O)=[N+]([O-])O | 6.9 | 7.6 | <1 |